# Calculated electron affinities of radicals (gas phase, 298.15 K, machine-learned potential, ±0.5 kcal/mol)

radical: anion; electron affinity (kcal/mol)
NC(C=O)C(=O)N[CH]C=O: NC(C=O)C(=O)N[CH-]C=O; 46.3
N[C](C=O)C(=O)NCC1CC1: N[C-](C=O)C(=O)NCC1CC1; 51.2
N[C](C(=O)O)C(=O)NCO: N[C-](C(=O)O)C(=O)NCO; 52.7
N[C](C(=O)O)C(=O)NCc1ccccc1: N[C-](C(=O)O)C(=O)NCc1ccccc1; 53.8
N[C](C=O)C(=O)NCS: N[C-](C=O)C(=O)NCS; 55.0
N[C](C=O)C(=O)NCC=O: N[C-](C=O)C(=O)NCC=O; 55.2
N[C](C=O)C(=O)NCOC(F)(F)F: N[C-](C=O)C(=O)NCOC(F)(F)F; 56.7
NC(C=O)C(=O)NC[S]: NC(C=O)C(=O)NC[S-]; 59.8
NC(C(=O)O)C(=O)NC[O]: NC(C(=O)O)C(=O)NC[O-]; 68.6
NC(C=O)C(=O)[N]CC1CC1: NC(C=O)C(=O)[N-]CC1CC1; 78.0
NC(C=O)C(=O)[N]CS: NC(C=O)C(=O)[N-]CS; 80.6
NC(C=O)C(=O)[N]CC=O: NC(C=O)C(=O)[N-]CC=O; 85.5
NC(C(=O)O)C(=O)[N]Cc1ccccc1: NC(C(=O)O)C(=O)[N-]Cc1ccccc1; 86.4
NC(C=O)C(=O)[N]COC(F)(F)F: NC(C=O)C(=O)[N-]COC(F)(F)F; 89.7
NC(C(=O)O)C(=O)[N]CO: NC(C(=O)O)C(=O)[N-]CO; 90.0